# Calculated tautomeric equilibria (gas phase, 298.15 K, from a machine-learned potential, ±0.4 kcal/mol)

tautomer A	tautomer B	ΔH (A to B) (kcal/mol)	ΔG (A to B) (kcal/mol)
CC#CC(CC)N=O	CC#CC(CC)=NO	-19.0	-18.6
CCC1CCOC1=O	CCC1=C(O)OCC1	24.4	23.5
CC(=O)C1COCO1	CC(O)=C1COCO1	8.4	8.4
CC(=O)C1COCO1	C=C(O)C1COCO1	10.5	11.0
Fc1nnn[nH]1	Fc1nn[nH]n1	-4.1	-4.0
C=CCC(C=C)NC=C	C=CCC(C=C)N=CC	-4.8	-5.5
C=CC(C)C(=O)O	C=CC(C)=C(O)O	19.5	18.9
S=C(NBr)NC1CC1	SC(=NBr)NC1CC1	3.2	3.2
S=C(NBr)NC1CC1	SC(=NC1CC1)NBr	11.1	10.7
CC(=O)OCN=CN	C=C(O)OCN=CN	25.8	26.6
CC(=O)OCN=CN	CC(=O)OCNC=N	-1.0	-0.9
CC(=O)OCN=CN	C=C(O)OCNC=N	23.0	24.7
NC(=O)CC(=O)OO	N=C(O)C=C(O)OO	31.8	32.0
NC(=O)CC(=O)OO	N=C(O)CC(=O)OO	13.0	13.2
NC(=O)CC(=O)OO	NC(=O)C=C(O)OO	13.0	12.6
NC(=O)CC(=O)OO	NC(O)=CC(=O)OO	6.2	7.0
Oc1cc(S)ccc1F	O=C1CC(=S)C=CC1F	22.4	22.8
Oc1cc(S)ccc1F	OC1=CC(=S)C=CC1F	21.6	22.3
Oc1cc(S)ccc1F	O=C1CC(=S)CC=C1F	22.0	22.4
Oc1ccncc1	O=C1C=CN=CC1	19.1	18.1
Oc1ccncc1	O=c1cc[nH]cc1	3.0	3.3